Bonds broken and formed (calculated, gas phase, 298.15 K, bond dissociation enthalpies in kJ/mol, ±2 kJ/mol):

CC(C)c1cc(O)n[nH]1 + Cl -> CCl + CCc1cc(O)n[nH]1
Broken: C-C in CC(C)c1cc(O)n[nH]1 320.1, Cl-H in Cl 431.1
Formed: C-Cl in CCl 349.7, C-H in CCc1cc(O)n[nH]1 364.5
ΔH = 751.2 - 714.2 = 37.0 kJ/mol

C=C(C)Cl + C -> CC=C(C)Cl + [H][H]
Broken: C-H in C=C(C)Cl 469.4, C-H in C 438.0
Formed: C-C in CC=C(C)Cl 429.9, H-H in [H][H] 435.4
ΔH = 907.4 - 865.3 = 42.1 kJ/mol

NC(=O)c1nc(Cl)c[nH]1 + S -> Sc1nc(Cl)c[nH]1 + NC=O
Broken: C-C in NC(=O)c1nc(Cl)c[nH]1 469.4, S-H in S 380.5
Formed: C-S in Sc1nc(Cl)c[nH]1 385.0, C-H in NC=O 392.6
ΔH = 849.9 - 777.6 = 72.3 kJ/mol

C[Si](C)(COC1CCc2nncnc21)c1nnno1 + ClCl -> Cl + C[Si](C)(COC1(Cl)CCc2nncnc21)c1nnno1
Broken: H-C in C[Si](C)(COC1CCc2nncnc21)c1nnno1 327.3, Cl-Cl in ClCl 242.0
Formed: H-Cl in Cl 431.1, C-Cl in C[Si](C)(COC1(Cl)CCc2nncnc21)c1nnno1 272.0
ΔH = 569.3 - 703.1 = -133.8 kJ/mol

CC(=O)OC1CC1S(C)=O + CCl -> COC1CC1S(C)=O + CC(=O)Cl
Broken: O-C in CC(=O)OC1CC1S(C)=O 366.6, C-Cl in CCl 349.7
Formed: O-C in COC1CC1S(C)=O 302.5, C-Cl in CC(=O)Cl 352.4
ΔH = 716.3 - 654.9 = 61.4 kJ/mol